Reaction energies, calculated (gas phase, 298.15 K, ±0.6 kcal/mol)

| reaction | type | reaction enthalpy (kcal/mol) |
| --- | --- | --- |
| CBC(F)F + 1-propanol (CCCO) -> OCCCBC(F)F + methane (C) | reverse of the exchange of groups with methane | -1.1 |
| OCCCBC(F)(F)Cl + hydrogen chloride (Cl) -> OCCCBC(F)F + chlorine (ClCl) | reverse of the chlorination of a saturated carbon | 34.9 |
| CCCBC(F)F + methanol (CO) -> OCCCBC(F)F + methane (C) | reverse of the exchange of groups with methane | -5.9 |